Computed bond dissociation enthalpies (gas phase, 298.15 K, some bonds left out, machine-learned potential, ±0.5 kcal/mol):

[N-]=[N+]=Nc1ccc(C(N)=O)cc1:

bond	radicals formed	bond dissociation enthalpy (kcal/mol)
C-N	[N]=[N+]=[N-] + NC(=O)c1cc[c]cc1	88.8
C-C	[N-]=[N+]=Nc1cc[c]cc1 + N[C]=O	101.4
C-N	[N-]=[N+]=Nc1ccc([C]=O)cc1 + [NH2]	98.0
C-H	[N-]=[N+]=Nc1[c]cc(C(N)=O)cc1 + [H]	113.8
C-H	[N-]=[N+]=Nc1c[c]c(C(N)=O)cc1 + [H]	115.2
N-H	[N-]=[N+]=Nc1ccc(C([NH])=O)cc1 + [H]	110.2

ClC1CCCCC1Cl:

bond	radicals formed	bond dissociation enthalpy (kcal/mol)
C-Cl	[Cl] + ClC1[CH]CCCC1	83.7
C-H	Cl[C]1CCCCC1Cl + [H]	95.2
C-H	ClC1[CH]CCCC1Cl + [H]	98.4
C-H	ClC1C[CH]CCC1Cl + [H]	99.6

N=C(Cc1ccco1)OC[N+](=O)[O-]:

bond	radicals formed	bond dissociation enthalpy (kcal/mol)
C-C	N=[C]OC[N+](=O)[O-] + [CH2]c1ccco1	82.8
C-C	[CH2]C(=N)OC[N+](=O)[O-] + [c]1ccco1	106.3
C-O	N=[C]Cc1ccco1 + [O]C[N+](=O)[O-]	100.5
C-O	N=C([O])Cc1ccco1 + [CH2][N+](=O)[O-]	81.6
N-H	[N]=C(Cc1ccco1)OC[N+](=O)[O-] + [H]	103.0
C-H	N=C([CH]c1ccco1)OC[N+](=O)[O-] + [H]	83.3
C-H	N=C(Cc1[c]cco1)OC[N+](=O)[O-] + [H]	120.3
C-H	N=C(Cc1c[c]co1)OC[N+](=O)[O-] + [H]	120.3
C-H	N=C(Cc1cc[c]o1)OC[N+](=O)[O-] + [H]	120.1
C-H	N=C(Cc1ccco1)O[CH][N+](=O)[O-] + [H]	99.5
C-N	[CH2]OC(=N)Cc1ccco1 + O=[N+][O-]	60.3

OOCC=Cc1ccc(F)cc1:

bond	radicals formed	bond dissociation enthalpy (kcal/mol)
O-O	[OH] + [O]CC=Cc1ccc(F)cc1	44.9
C-O	[O]O + [CH2]C=Cc1ccc(F)cc1	50.9
C-C	[CH]=CCOO + Fc1cc[c]cc1	117.9
C-F	OOCC=Cc1cc[c]cc1 + [F]	126.6
O-H	[O]OCC=Cc1ccc(F)cc1 + [H]	86.2
C-H	OOC[C]=Cc1ccc(F)cc1 + [H]	109.4
C-H	OOCC=[C]c1ccc(F)cc1 + [H]	104.6
C-H	OOCC=Cc1[c]cc(F)cc1 + [H]	113.2
C-H	OOCC=Cc1c[c]c(F)cc1 + [H]	115.3

CC(C)(C)c1oc(C(=O)O)cc1CN:

bond	radicals formed	bond dissociation enthalpy (kcal/mol)
C-C	[CH3] + C[C](C)c1oc(C(=O)O)cc1CN	71.5
C-C	C[C](C)C + NCc1[c]oc(C(=O)O)c1	107.8
C-C	CC(C)(C)c1o[c]cc1CN + O=[C]O	112.8
C-O	CC(C)(C)c1oc([C]=O)cc1CN + [OH]	107.5
C-C	CC(C)(C)c1[c]cc(C(=O)O)o1 + [CH2]N	99.7
C-N	[CH2]c1cc(C(=O)O)oc1C(C)(C)C + [NH2]	74.1
C-H	[CH2]C(C)(C)c1oc(C(=O)O)cc1CN + [H]	101.9
O-H	CC(C)(C)c1oc(C([O])=O)cc1CN + [H]	110.0
C-H	CC(C)(C)c1oc(C(=O)O)[c]c1CN + [H]	119.8
C-H	CC(C)(C)c1oc(C(=O)O)cc1[CH]N + [H]	83.1
N-H	CC(C)(C)c1oc(C(=O)O)cc1C[NH] + [H]	99.7

C=COCc1ccncc1:

bond	radicals formed	bond dissociation enthalpy (kcal/mol)
C-O	[CH]=C + [O]Cc1ccncc1	100.7
C-O	C=C[O] + [CH2]c1ccncc1	53.3
C-C	[CH2]OC=C + [c]1ccncc1	100.2
C-H	[CH]=COCc1ccncc1 + [H]	112.9
C-H	C=[C]OCc1ccncc1 + [H]	110.2
C-H	C=CO[CH]c1ccncc1 + [H]	85.2
C-H	C=COCc1[c]cncc1 + [H]	113.0
C-H	C=COCc1c[c]ncc1 + [H]	107.5

C#CC=CCCN:

bond	radicals formed	bond dissociation enthalpy (kcal/mol)
C-C	[C]#C + [CH]=CCCN	139.1
C-C	[CH]=CC#C + [CH2]CN	104.7
C-C	C#CC=C[CH2] + [CH2]N	64.7
C-N	C#CC=CC[CH2] + [NH2]	86.8
C-H	[C]#CC=CCCN + [H]	130.0
C-H	C#C[C]=CCCN + [H]	102.3
C-H	C#CC=[C]CCN + [H]	109.6
C-H	C#CC=C[CH]CN + [H]	83.2
C-H	C#CC=CC[CH]N + [H]	92.1
N-H	C#CC=CCC[NH] + [H]	100.1